## Bonds broken and formed (computed, gas phase, 298.15 K, bond dissociation enthalpies in kJ/mol, ±2 kJ/mol)

C#CCOC(=O)NC[N+](=O)[O-] + methane (C) -> CC(=O)NC[N+](=O)[O-] + hydroxymethylacetylene (C#CCO); broken C-O in C#CCOC(=O)NC[N+](=O)[O-] 427, C-H in methane (C) 438; formed C-C in CC(=O)NC[N+](=O)[O-] 382, O-H in hydroxymethylacetylene (C#CCO) 445; ΔH 865 - 827 = 38 kJ/mol